**Bonds broken and formed, computed (gas phase, 298.15 K, bond dissociation enthalpies in kJ/mol, from a machine-learned potential, ±2 kJ/mol)**

C=CC(CC1CCC1)C(=O)O + chloromethane (CCl) -> ethylcyclobutane (CCC1CCC1) + C=CC(Cl)C(=O)O: ΔH 13.6 kJ/mol
  broken: C-C in C=CC(CC1CCC1)C(=O)O 290.6, C-Cl in chloromethane (CCl) 349.7
  formed: C-C in ethylcyclobutane (CCC1CCC1) 370.8, C-Cl in C=CC(Cl)C(=O)O 255.9